## Calculated conformers of CO[P@@](C)(=O)OCc1ccc(C)cc1 (gas phase, atoms numbered as in the SMILES, hydrogens last, from a machine-learned potential, ±0.4 kJ/mol)

conformer  shape                                                                     relative energy (kJ/mol)
1          C1-O2-P3-C4 -170°; O2-P3-O6-C7 -115°; P3-O6-C7-C8 80°; O6-C7-C8-C9 75°    0.0
2          C1-O2-P3-C4 -165°; O2-P3-O6-C7 -111°; P3-O6-C7-C8 76°; O6-C7-C8-C9 72°    0.2
3          C1-O2-P3-C4 -175°; O2-P3-O6-C7 -155°; P3-O6-C7-C8 -70°; O6-C7-C8-C9 -76°  1.1
4          C1-O2-P3-C4 -93°; O2-P3-O6-C7 -81°; P3-O6-C7-C8 -109°; O6-C7-C8-C9 73°    8.3